# Proton affinities, calculated (isolated molecules, 298.15 K, machine-learned potential, ±2 kJ/mol)

## C=CC=CCN

ion formed: atom, proton affinity (kJ/mol)
- C=CC=CC[NH3+]: N, 918

## CCNC(=O)c1cccc(SC)c1

- CCNC(=[OH+])c1cccc(SC)c1: O, 920
- CCNC(=O)c1cccc([SH+]C)c1: S, 842

## N#CCc1cccs1 (2-cyanomethylthiophene)

- [NH+]#CCc1cccs1: N, 797

## O=C(NBr)NCO

- OCNC(=[OH+])NBr: O, 874

## N#CCC(=O)C(=O)CC(=O)O

- N#CCC(=O)C(=O)CC(O)=[OH+]: O, 797
- [NH+]#CCC(=O)C(=O)CC(=O)O: N, 794
- N#CCC(=O)C(=O)CC(=O)[OH2+]: O, 728

## CCc1cccc(C(=O)NCC(C)C)c1

- CCc1cccc(C(=[OH+])NCC(C)C)c1: O, 928

## FC(F)(F)c1c[nH]c(S)n1

- FC(F)(F)c1c[nH]c(S)[nH+]1: N, 893
- FC(F)(F)c1c[nH]c([SH2+])n1: S, 723

## NC(=O)c1ccc2cccc([N+](=O)[O-])c2c1

- NC(=[OH+])c1ccc2cccc([N+](=O)[O-])c2c1: O, 884

## NCNC(=O)CC(N)=O

- NCNC(=[OH+])CC(N)=O: O, 941
- NC(=O)CC(=O)NC[NH3+]: N, 941
- NCNC(=O)CC(N)=[OH+]: O, 925

## O=C(O)CNc1cccc(Br)c1

- O=C(O)C[NH2+]c1cccc(Br)c1: N, 888